**Geometry and vibrations of Fc1ccc(/C=C/C=C\C=C\CCl)cc1, C13H12ClF, calculated (gas phase, Å, at the energy minimum)**

27
C13H12ClF
C -2.408 0.778 -1.739
C 2.102 -0.753 0.907
H 4.857 -2.023 2.483
H -1.528 0.283 -3.643
Cl -5.041 3.409 -1.703
C 2.001 -0.390 3.306
C 1.449 -0.253 2.042
C 3.221 -1.033 3.433
H 3.859 -1.772 0.218
H -2.252 0.817 -0.667
C 0.323 -0.204 -0.777
C -1.332 0.292 -2.578
H -3.769 1.173 -3.297
C -0.124 -0.138 -2.149
C 1.551 -0.644 -0.442
C -3.589 1.185 -2.228
H 0.589 -0.469 -2.896
C 3.337 -1.386 1.084
H 2.211 -0.964 -1.242
F 3.757 -1.166 4.657
H 0.503 0.260 1.940
H 1.506 -0.004 4.185
H -4.443 1.604 -0.313
H -5.627 1.151 -1.556
H -0.365 0.105 -0.001
C 3.905 -1.533 2.343
C -4.693 1.674 -1.367

Frequencies (harmonic, cm-1): 16, 24, 52, 57, 101, 123, 148, 174, 208, 237, 278, 328, 373, 396, 419, 444, 449, 488, 536, 558, 641, 660, 712, 725, 782, 800, 825, 840, 859, 872, 881, 917, 951, 960, 974, 988, 1012, 1032, 1051, 1104, 1114, 1159, 1178, 1198, 1229, 1256, 1271, 1278, 1292, 1317, 1323, 1324, 1342, 1356, 1438, 1461, 1492, 1550, 1621, 1638, 1655, 1674, 1691, 3090, 3141, 3149, 3150, 3159, 3167, 3171, 3181, 3183, 3196, 3216, 3217
Zero-point energy: 5.757 eV
Entropy at 298.15 K (vibrations below 60 cm^-1 counted as 60): 513.2 J/(mol K)
Rotational constants (GHz): 1.166, 0.134, 0.122